Proton affinities, calculated (isolated molecules, 298.15 K, ±0.5 kcal/mol)

**OCC=CC[SiH3]**

ion formed         atom  proton affinity (kcal/mol)
[OH2+]CC=CC[SiH3]  O     193.5

**CC(=O)Nc1nnon1**

ion formed          atom  proton affinity (kcal/mol)
CC(=[OH+])Nc1nnon1  O     197.2
CC(=O)Nc1n[nH+]on1  N     171.4

**CC(=O)ONCC#N**

ion formed         atom  proton affinity (kcal/mol)
CC(=O)O[NH2+]CC#N  N     196.8
CC(=O)ONCC#[NH+]   N     186.9